**Deprotonation enthalpies, computed (isolated molecules, 298.15 K, from a machine-learned potential, ±2 kJ/mol)**

N#CC1CCCC(CN)O1:

| ion formed | atom | deprotonation enthalpy (kJ/mol) |
| --- | --- | --- |
| N#C[C-]1CCCC(CN)O1 | C | 1558 |
| N#CC1CCCC(C[NH-])O1 | N | 1624 |

O=C(B(O)O)C(=O)c1ccco1:

| ion formed | atom | deprotonation enthalpy (kJ/mol) |
| --- | --- | --- |
| O=C(B([O-])O)C(=O)c1ccco1 | O | 1442 |

CN(C)N1CC(S)CC1=O:

| ion formed | atom | deprotonation enthalpy (kJ/mol) |
| --- | --- | --- |
| CN(C)N1CC([S-])CC1=O | S | 1432 |
| CN(C)N1CC(S)[CH-]C1=O | C | 1510 |